## Calculated conformers (isolated molecules, atoms numbered as in the SMILES, hydrogens last, from a machine-learned potential, ±0.1 kcal/mol)

### CCC(=N)OCC1CCC1

conformer,shape,energy above the lowest (kcal/mol)
1,C1-C2-C3-N4 -115°; C2-C3-O5-C6 -178°; C3-O5-C6-C7 -179°; O5-C6-C7-C8 -52°,0.00
2,C1-C2-C3-N4 116°; C2-C3-O5-C6 178°; C3-O5-C6-C7 -178°; O5-C6-C7-C8 69°,0.03
3,C1-C2-C3-N4 -114°; C2-C3-O5-C6 -178°; C3-O5-C6-C7 -179°; O5-C6-C7-C8 70°,0.10
4,C1-C2-C3-N4 -112°; C2-C3-O5-C6 -175°; C3-O5-C6-C7 94°; O5-C6-C7-C8 -76°,0.90

### C=C/C=C(/S)C(=O)C(=O)O

conformer,shape,energy above the lowest (kcal/mol)
1,C1-C2-C3-C4 -179°; C3-C4-S5-H15 -132°; C3-C4-C6-O7 -38°; C4-C6-C8-O9 -8°; C6-C8-O10-H16 2°; hydrogen bond O10-H···O7 1.98 Å,0.00
2,C1-C2-C3-C4 -178°; C3-C4-S5-H15 -149°; C3-C4-C6-O7 142°; C4-C6-C8-O9 -9°; C6-C8-O10-H16 3°; hydrogen bond O10-H···O7 1.98 Å,1.45
3,C1-C2-C3-C4 -180°; C3-C4-S5-H15 34°; C3-C4-C6-O7 -30°; C4-C6-C8-O9 -6°; C6-C8-O10-H16 1°; hydrogen bond O10-H···O7 1.99 Å,1.59
4,C1-C2-C3-C4 -180°; C3-C4-S5-H15 -136°; C3-C4-C6-O7 15°; C4-C6-C8-O9 -78°; C6-C8-O10-H16 177°,2.03

### FC(F)[C@]1(Cc2cnno2)CC[C@H](/N=N/[C@H]2CCCN2)C1

conformer,shape,energy above the lowest (kcal/mol)
1,F1-C2-C4-C5 55°; C2-C4-C5-C6 170°; C4-C5-C6-C7 -103°; C12-C13-N14-N15 118°; N14-N15-C16-C17 115°,0.00
2,F1-C2-C4-C5 -63°; C2-C4-C5-C6 175°; C4-C5-C6-C7 97°; C12-C13-N14-N15 123°; N14-N15-C16-C17 119°,0.04
3,F1-C2-C4-C5 69°; C2-C4-C5-C6 -62°; C4-C5-C6-C7 115°; C12-C13-N14-N15 116°; N14-N15-C16-C17 114°,0.98
4,F1-C2-C4-C5 -60°; C2-C4-C5-C6 -73°; C4-C5-C6-C7 -111°; C12-C13-N14-N15 129°; N14-N15-C16-C17 122°,1.33
5,F1-C2-C4-C5 -178°; C2-C4-C5-C6 -59°; C4-C5-C6-C7 103°; C12-C13-N14-N15 126°; N14-N15-C16-C17 110°,3.16

### FC(F)[C@]1(Cc2cnno2)CC[C@@H](/N=N/[C@H]2CCCN2)C1

conformer,shape,energy above the lowest (kcal/mol)
1,F1-C2-C4-C5 56°; C2-C4-C5-C6 69°; C4-C5-C6-C7 117°; C12-C13-N14-N15 -128°; N14-N15-C16-C17 -128°,0.00
2,F1-C2-C4-C5 -57°; C2-C4-C5-C6 -175°; C4-C5-C6-C7 -98°; C12-C13-N14-N15 -121°; N14-N15-C16-C17 -129°,0.41
3,F1-C2-C4-C5 62°; C2-C4-C5-C6 -171°; C4-C5-C6-C7 101°; C12-C13-N14-N15 -125°; N14-N15-C16-C17 -127°,0.43
4,F1-C2-C4-C5 178°; C2-C4-C5-C6 61°; C4-C5-C6-C7 -102°; C12-C13-N14-N15 -121°; N14-N15-C16-C17 -119°,0.52
5,F1-C2-C4-C5 -69°; C2-C4-C5-C6 63°; C4-C5-C6-C7 -106°; C12-C13-N14-N15 -145°; N14-N15-C16-C17 105°,0.78

### NCc1nc2ccc(C=O)cc2[nH]1

conformer,shape,energy above the lowest (kcal/mol)
1,H14-N1-C2-C3 -80°; N1-C2-C3-N4 156°; C7-C8-C9-O10 -180°,0.00
2,H14-N1-C2-C3 79°; N1-C2-C3-N4 -156°; C7-C8-C9-O10 1°,0.41
3,H14-N1-C2-C3 57°; N1-C2-C3-N4 -1°; C7-C8-C9-O10 -179°,2.12
4,H14-N1-C2-C3 -55°; N1-C2-C3-N4 5°; C7-C8-C9-O10 0°,2.67

### C#CCNC(=O)OCN

conformer,shape,energy above the lowest (kcal/mol)
1,C2-C3-N4-C5 -93°; C3-N4-C5-O6 -16°; N4-C5-O7-C8 178°; C5-O7-C8-N9 -180°; O7-C8-N9-H16 -61°,0.00
2,C2-C3-N4-C5 -98°; C3-N4-C5-O6 -14°; N4-C5-O7-C8 177°; C5-O7-C8-N9 -178°; O7-C8-N9-H16 -62°,0.01
3,C2-C3-N4-C5 -174°; C3-N4-C5-O6 8°; N4-C5-O7-C8 -178°; C5-O7-C8-N9 180°; O7-C8-N9-H16 61°,0.22